**Proton affinities, computed (isolated molecules, 298.15 K, ±2 kJ/mol)**

**CN(C)C1CC1N**

ion formed: atom | proton affinity (kJ/mol)
C[NH+](C)C1CC1N: N | 984.9
CN(C)C1CC1[NH3+]: N | 948.1

**COC(=O)C1CC1C(F)(F)F**

COC(=[OH+])C1CC1C(F)(F)F: O | 811.3
C[OH+]C(=O)C1CC1C(F)(F)F: O | 725.0

**COC(=O)C1CC1CCl**

COC(=[OH+])C1CC1CCl: O | 847.8
C[OH+]C(=O)C1CC1CCl: O | 773.1

**COC(=O)C1CC1OC**

COC(=[OH+])C1CC1OC: O | 839.0

**COC(=O)C1CC1S**

COC(=[OH+])C1CC1S: O | 822.8
COC(=O)C1CC1[SH2+]: S | 808.8
C[OH+]C(=O)C1CC1S: O | 748.3

**COC(=O)C1CC1c1ccc(F)cc1**

COC(=[OH+])C1CC1c1ccc(F)cc1: O | 841.0
C[OH+]C(=O)C1CC1c1ccc(F)cc1: O | 782.2

**COC1CC1CN**

COC1CC1C[NH3+]: N | 960.1

**COC1CC1N(C)C**

COC1CC1[NH+](C)C: N | 970.7

**COC1CC1OC(C)=O**

COC1CC1OC(C)=[OH+]: O | 861.8
COC1CC1[OH+]C(C)=O: O | 770.7

**methoxymethylcyclopropane (COCC1CC1)**

C[OH+]CC1CC1: O | 828.3

**COCC1CC1B(O)O**

C[OH+]CC1CC1B(O)O: O | 829.6
COCC1CC1B(O)[OH2+]: O | 804.9